Distorted molecules: calculated forces (eV/Å, ±0.009) and positions (Å); atoms in the order of the SMILES, hydrogens last

Cl/C=C\CC1CCC1

Energy above the relaxed shape: 0.327 eV

atom Fx Fy Fz x y z
Cl1 -0.167 0.569 0.490 -0.565 3.037 -1.553
C2 0.237 -0.310 -0.737 -0.307 1.613 -2.441
C3 -0.594 1.161 1.913 -0.573 0.380 -2.035
C4 -0.528 -1.791 -1.743 -1.109 0.035 -0.661
C5 1.665 -0.407 0.746 -0.083 -0.677 0.153
C6 -3.255 -0.939 1.041 1.205 0.134 0.649
C7 -0.053 -1.697 -0.206 1.099 -0.637 1.975
C8 1.587 0.595 -0.109 -0.404 -1.023 1.633
H9 0.086 0.066 -0.179 0.106 1.802 -3.415
H10 0.284 -1.286 -0.953 -0.321 -0.382 -2.698
H11 -0.385 0.894 0.551 -1.460 0.905 -0.172
H12 0.538 0.800 0.142 -1.967 -0.684 -0.796
H13 -0.301 0.397 0.015 0.284 -1.598 -0.340
H14 2.027 -0.149 -1.256 2.059 0.074 0.084
H15 0.015 0.824 0.080 0.892 1.147 0.783
H16 -0.440 0.983 -0.006 1.717 -1.579 1.963
H17 -0.003 0.085 0.060 1.288 -0.110 2.903
H18 -0.144 0.112 0.027 -0.721 -2.035 1.868
H19 -0.569 0.093 0.125 -1.033 -0.269 2.074

C=C(/C=C/C1CCC1)c1ccco1

Energy above the relaxed shape: 0.168 eV

atom Fx Fy Fz x y z
C1 -2.563 0.058 0.512 -1.570 0.732 -2.965
C2 -0.105 -0.015 0.068 -0.697 0.384 -2.002
C3 -0.013 -0.004 0.015 -1.189 0.029 -0.667
C4 0.013 -0.002 0.014 -0.490 0.014 0.474
C5 -0.010 0.008 -0.010 -1.066 -0.322 1.799
C6 0.006 -0.036 0.000 -0.364 -1.404 2.661
C7 -0.008 0.007 -0.013 -0.689 -0.563 3.912
C8 -0.036 -0.005 0.008 -0.844 0.658 2.981
C9 -0.029 0.010 -0.018 0.734 0.346 -2.290
C10 -0.002 -0.040 0.030 1.787 -0.341 -1.760
C11 0.028 0.015 -0.024 2.927 -0.026 -2.562
C12 0.006 0.003 0.007 2.486 0.829 -3.515
O13 0.001 0.002 -0.007 1.159 1.068 -3.369
H14 -0.084 0.014 -0.033 -1.238 1.004 -3.954
H15 2.749 -0.064 -0.540 -2.736 0.760 -2.734
H16 0.012 0.004 -0.011 -2.250 -0.200 -0.623
H17 0.013 0.004 -0.002 0.562 0.279 0.466
H18 0.006 -0.001 0.002 -2.129 -0.555 1.705
H19 -0.003 -0.003 0.000 0.709 -1.407 2.460
H20 0.006 0.024 0.003 -0.741 -2.424 2.600
H21 -0.001 -0.001 -0.002 -1.645 -0.852 4.345
H22 0.010 0.002 0.013 0.057 -0.512 4.700
H23 0.018 0.004 -0.001 0.102 1.186 2.862
H24 0.009 0.000 -0.003 -1.631 1.379 3.192
H25 -0.004 0.009 -0.010 1.746 -1.017 -0.926
H26 -0.028 0.003 0.005 3.934 -0.386 -2.444
H27 0.008 0.004 -0.005 2.967 1.343 -4.326

N#CC(=O)COC(F)(F)F

Energy above the relaxed shape: 0.736 eV

atom Fx Fy Fz x y z
N1 -4.673 0.065 2.470 2.210 0.817 -1.910
C2 6.040 0.348 -3.470 1.120 0.882 -1.376
C3 0.619 -2.674 1.716 -0.194 1.235 -0.911
O4 -1.736 1.831 -1.810 -1.022 1.751 -1.555
C5 -0.922 1.611 3.159 -0.482 0.705 0.450
O6 1.308 0.466 0.266 0.450 -0.229 0.964
C7 -3.696 0.807 -2.770 0.168 -1.502 0.750
F8 1.193 -0.391 -0.445 -0.993 -1.816 1.407
F9 1.260 -0.821 0.963 1.102 -2.306 1.008
F10 0.198 -0.100 1.677 -0.141 -1.655 -0.630
H11 0.460 0.184 -0.605 -1.512 0.335 0.599
H12 -0.049 -1.330 -1.152 -0.405 1.606 1.177

C[S@](=O)/C(=C/c1ccc([N+](=O)[O-])cc1)C1CC1

Energy above the relaxed shape: 0.610 eV

atom Fx Fy Fz x y z
C1 0.700 -0.797 -1.363 3.141 -1.518 -2.184
S2 0.262 1.487 0.800 2.234 -2.490 -0.991
O3 -0.684 -0.690 -0.584 1.344 -3.370 -1.734
C4 -1.260 0.312 0.841 1.270 -1.043 -0.447
C5 2.181 -0.743 -0.376 -0.084 -1.135 -0.613
C6 -2.259 0.020 0.490 -1.110 -0.213 -0.248
C7 0.606 1.094 0.332 -2.438 -0.702 -0.036
C8 3.494 0.458 -1.152 -3.498 0.128 0.376
C9 -0.066 0.379 0.305 -3.198 1.475 0.481
N10 0.694 -2.945 -0.619 -4.290 2.402 0.869
O11 0.829 3.730 0.425 -4.015 3.535 0.994
O12 -1.426 -0.687 0.198 -5.384 1.923 1.026
C13 -1.643 0.735 0.456 -1.920 2.014 0.264
C14 2.806 1.181 -0.508 -0.932 1.150 -0.102
C15 0.377 0.141 -2.521 1.989 0.037 0.325
C16 0.400 -0.436 0.154 1.598 0.405 1.697
C17 0.582 -1.948 1.269 2.879 -0.344 1.438
H18 -0.323 -0.197 0.043 2.474 -1.063 -2.912
H19 -0.399 0.690 0.519 3.803 -2.240 -2.727
H20 0.377 0.078 0.484 3.712 -0.723 -1.741
H21 -0.244 -0.309 -0.118 -0.392 -2.046 -1.099
H22 -0.217 -0.877 -0.117 -2.603 -1.740 -0.156
H23 -2.262 -0.693 0.453 -4.434 -0.260 0.501
H24 0.002 -0.922 -0.202 -1.780 3.102 0.397
H25 -1.222 -0.697 0.269 0.080 1.603 -0.312
H26 -0.453 -0.459 0.561 2.400 0.835 -0.333
H27 -0.116 0.821 0.186 1.709 1.412 1.997
H28 -0.444 -0.208 0.289 0.794 -0.143 2.128
H29 -0.277 -0.030 -0.159 3.828 0.161 1.595
H30 -0.015 1.514 -0.354 2.894 -1.439 1.725

CC#C[C@H]1NC(=O)[C@H]1Oc1ccccc1

Energy above the relaxed shape: 1.948 eV

atom Fx Fy Fz x y z
C1 0.854 2.068 -1.073 -0.857 1.383 3.027
C2 3.619 -1.320 -1.896 0.216 0.888 2.162
C3 -5.237 2.507 3.380 1.198 0.459 1.504
C4 0.835 0.862 -2.611 2.181 -0.027 0.641
N5 2.693 0.747 2.370 2.946 -1.086 1.209
C6 -0.851 -2.673 -1.083 2.580 -2.091 0.426
O7 -0.419 2.463 -0.288 2.818 -3.301 0.453
C8 -0.836 -2.811 5.588 1.661 -1.064 -0.464
O9 1.792 1.201 -0.167 0.307 -1.506 -0.391
C10 2.912 -1.865 0.917 -0.575 -0.633 -0.993
C11 1.800 3.198 -0.772 -0.179 0.500 -1.628
C12 0.236 0.402 -0.391 -1.153 1.270 -2.241
C13 3.262 6.012 -2.505 -2.511 0.864 -2.288
C14 -2.545 -8.659 4.370 -2.778 -0.205 -1.680
C15 -4.370 0.925 -1.352 -1.808 -1.069 -1.005
H16 -0.671 0.091 -0.046 -1.764 1.280 2.462
H17 -0.257 -1.801 -0.247 -0.699 2.499 3.268
H18 -0.106 -0.495 1.128 -0.913 0.797 3.901
H19 -0.408 -1.134 0.503 2.765 0.839 0.187
H20 -1.214 -0.396 -1.382 3.622 -1.017 2.016
H21 1.196 0.772 -3.841 2.048 -1.026 -1.380
H22 -2.017 -0.700 -0.239 0.906 0.885 -1.564
H23 0.362 -0.070 0.045 -0.923 2.216 -2.713
H24 -0.702 -0.204 -0.166 -3.161 1.569 -2.761
H25 0.173 0.629 -0.278 -3.776 -0.663 -1.619
H26 -0.099 0.252 0.034 -2.075 -2.033 -0.592

CP(C)/C=N/CCl

Energy above the relaxed shape: 2.171 eV

atom Fx Fy Fz x y z
C1 -0.514 -0.634 -1.331 -0.081 0.002 -2.057
P2 1.127 3.377 4.832 0.150 -1.593 -1.223
C3 -0.432 -0.886 -1.336 -1.453 -1.774 -0.325
C4 1.155 -0.770 -1.377 0.600 -0.211 0.639
N5 -0.305 -1.259 -0.331 0.997 0.993 0.522
C6 -0.235 0.161 0.105 1.306 1.678 1.750
Cl7 -0.015 0.069 0.048 0.160 3.027 1.982
H8 0.034 -0.409 0.380 -0.771 0.760 -1.688
H9 -0.269 0.945 -0.958 -0.497 -0.483 -2.940
H10 0.109 -0.254 0.089 0.853 0.486 -2.333
H11 0.420 0.192 -0.152 -2.109 -0.917 -0.180
H12 -1.271 -0.350 0.359 -1.860 -2.407 -1.112
H13 0.377 -0.007 -0.147 -1.423 -2.363 0.591
H14 -0.181 -0.153 -0.109 0.504 -0.686 1.627
H15 0.003 -0.031 -0.047 2.292 2.124 1.683
H16 -0.005 0.012 -0.020 1.228 1.044 2.635

CS[C@](N)(C#N)CC(F)F

Energy above the relaxed shape: 1.594 eV

atom Fx Fy Fz x y z
C1 0.045 -1.962 2.689 -0.497 -2.190 1.364
S2 -0.149 0.149 -0.541 -0.483 -0.510 1.955
C3 5.372 4.069 2.731 -0.467 0.349 0.342
N4 -3.238 -3.553 2.841 -0.675 1.806 0.746
C5 -3.399 -1.522 -2.142 -1.278 -0.168 -0.611
N6 0.226 -0.050 -0.268 -2.082 -0.611 -1.319
C7 -2.078 -4.565 5.203 1.061 0.410 -0.242
C8 2.951 2.648 -5.357 1.138 0.842 -1.549
F9 -1.894 -0.402 0.288 2.536 0.785 -1.934
F10 -0.502 -1.087 -0.093 0.914 2.225 -1.604
H11 0.434 1.605 -2.018 -0.597 -2.888 2.331
H12 -0.582 0.035 -0.584 -1.363 -2.423 0.789
H13 0.087 -0.029 -0.015 0.412 -2.465 0.840
H14 1.928 0.693 -0.532 -1.702 1.779 1.070
H15 0.134 1.695 -2.423 -0.627 2.355 -0.037
H16 0.120 0.943 -1.028 1.349 -0.669 -0.078
H17 0.004 0.807 -0.067 1.677 0.906 0.486
H18 0.540 0.527 1.313 0.565 0.354 -2.395

C/N=C(\CC=O)C(F)(F)F

Energy above the relaxed shape: 0.594 eV

atom Fx Fy Fz x y z
C1 1.515 -4.954 8.580 -1.469 0.346 -1.676
N2 -0.435 0.581 -0.883 -0.006 0.094 -1.449
C3 -0.572 0.104 -0.234 0.473 -0.241 -0.328
C4 -0.023 0.052 0.049 -0.276 -0.481 0.965
C5 0.029 -0.045 -0.008 -0.498 0.825 1.701
O6 -0.040 0.019 -0.006 -1.589 1.309 1.870
C7 0.030 -0.051 -0.084 1.973 -0.442 -0.245
F8 0.004 0.006 0.017 2.256 -1.734 -0.022
F9 -0.024 -0.001 -0.004 2.465 0.247 0.802
F10 0.002 -0.008 0.023 2.621 -0.060 -1.326
H11 0.212 -0.123 -1.499 -1.877 0.824 -0.725
H12 -0.971 3.152 -5.396 -1.647 0.823 -2.484
H13 0.278 1.277 -0.561 -1.928 -0.695 -1.635
H14 -0.005 -0.002 -0.009 -1.243 -0.937 0.767
H15 -0.002 -0.016 0.013 0.312 -1.141 1.603
H16 0.002 0.011 0.001 0.411 1.326 2.070